**Heats of reaction (computed, gas phase, 298.15 K, ±0.9 kcal/mol)**

reaction: type; heat of reaction (kcal/mol); Gibbs energy of reaction (kcal/mol); log10 K
CC(=O)Nc1cccc(CCC2CC2)c1 + nitric acid (O[N+](=O)[O-]) ⇌ CC(=O)Nc1ccc([N+](=O)[O-])c(CCC2CC2)c1 + water (O): nitration of the aromatic ring with nitric acid; -29.1; -27.3; 20.0
CC(=O)Nc1cccc(CCC=O)c1 + nitric acid (O[N+](=O)[O-]) ⇌ CC(=O)Nc1cccc(CCC=O)c1[N+](=O)[O-] + water (O): nitration of the aromatic ring with nitric acid; -27.8; -25.8; 18.9